Electron affinities of radicals, computed (gas phase, 298.15 K, ±0.6 kcal/mol)

radical                    anion                       electron affinity (kcal/mol)
N[C](Cc1ccc(Cl)cc1)C(=O)O  N[C-](Cc1ccc(Cl)cc1)C(=O)O  31.7
Nc1ccc(C[C](S)C(=O)O)cc1   Nc1ccc(C[C-](S)C(=O)O)cc1   45.0
[NH]c1ccc(CC(S)C(=O)O)cc1  [NH-]c1ccc(CC(S)C(=O)O)cc1  45.4
O=C(O)[C](CCO)Cc1ccccc1    O=C(O)[C-](CCO)Cc1ccccc1    47.4
O=C(O)[C](CCO)C(F)(F)F     O=C(O)[C-](CCO)C(F)(F)F     68.0
Nc1ccc(CC([S])C(=O)O)cc1   Nc1ccc(CC([S-])C(=O)O)cc1   69.9
Nc1ccc(CC(S)C([O])=O)cc1   Nc1ccc(CC(S)C(=O)[O-])cc1   86.4
[O]C(=O)C(CCO)Cc1ccccc1    O=C([O-])C(CCO)Cc1ccccc1    92.7
[O]C(=O)C(CCO)C(F)(F)F     O=C([O-])C(CCO)C(F)(F)F     100.0